Reaction enthalpies from bond strengths (calculated, gas phase, 298.15 K, bond dissociation enthalpies in kcal/mol, from a machine-learned potential, ±0.6 kcal/mol):

[N-]=[N+]=Cc1ccccc1 (diazomethylbenzene) + OO (hydrogen peroxide) → [N-]=[N+]=Cc1ccc(O)cc1 + O (water)
Broken: C-H in [N-]=[N+]=Cc1ccccc1 (diazomethylbenzene) 113.4, O-O in OO (hydrogen peroxide) 50.1
Formed: C-O in [N-]=[N+]=Cc1ccc(O)cc1 111.2, H-O in O (water) 118.6
ΔH = 163.5 - 229.8 = -66.3 kcal/mol

CNC(=O)NOc1ccccc1 + OO (hydrogen peroxide) → O=C(NCO)NOc1ccccc1 + O (water)
Broken: C-H in CNC(=O)NOc1ccccc1 94.3, O-O in OO (hydrogen peroxide) 50.1
Formed: C-O in O=C(NCO)NOc1ccccc1 93.6, H-O in O (water) 118.6
ΔH = 144.4 - 212.2 = -67.8 kcal/mol